Conformers of CC(C)[C@]12CCC[C@H]1CC[C@@H](Cl)[C@@H]2/C=N\O (calculated, isolated molecules, atoms numbered as in the SMILES, hydrogens last, machine-learned potential, ±0.1 kcal/mol):

| conformer | shape | energy above the lowest (kcal/mol) |
| --- | --- | --- |
| 1 | C1-C2-C4-C5 83°; C11-C13-C14-N15 136°; C14-N15-O16-H38 -176°; C2 on C4 axial; C5 on C4 equatorial; C7 on C8 axial; Cl12 on C11 equatorial; C14 on C13 equatorial | 0.00 |
| 2 | C1-C2-C4-C5 -165°; C11-C13-C14-N15 130°; C14-N15-O16-H38 -177°; C2 on C4 axial; C5 on C4 equatorial; C7 on C8 axial; Cl12 on C11 equatorial; C14 on C13 equatorial | 1.88 |
| 3 | C1-C2-C4-C5 -170°; C11-C13-C14-N15 124°; C14-N15-O16-H38 -177°; C2 on C4 axial; C5 on C4 equatorial; C7 on C8 axial; Cl12 on C11 equatorial; C14 on C13 equatorial | 2.15 |